## Enthalpies of homolysis (computed, gas phase, 298.15 K, ±2 kJ/mol)

### O=C(O)C1CCC=CC1B(O)O

| bond | radicals formed | enthalpy of homolysis (kJ/mol) |
| --- | --- | --- |
| C-O | O=[C]C1CCC=CC1B(O)O + [OH] (hydroxyl radical) | 460.8 |
| C-C | O=[C]O + OB(O)C1[CH]CCC=C1 | 384.2 |
| C-B | O=C(O)C1[CH]C=CCC1 + O[B]O | 370.5 |
| B-O | O=C(O)C1CCC=CC1[B]O + [OH] (hydroxyl radical) | 629.3 |
| O-H | [O]C(=O)C1CCC=CC1B(O)O + [H] (hydrogen atom) | 463.2 |
| C-H | O=C(O)[C]1CCC=CC1B(O)O + [H] (hydrogen atom) | 364.2 |
| C-H | O=C(O)C1[CH]CC=CC1B(O)O + [H] (hydrogen atom) | 417.0 |
| C-H | O=C(O)C1C[CH]C=CC1B(O)O + [H] (hydrogen atom) | 352.1 |
| C-H | O=C(O)C1CC[C]=CC1B(O)O + [H] (hydrogen atom) | 460.0 |
| C-H | O=C(O)C1CCC=[C]C1B(O)O + [H] (hydrogen atom) | 456.1 |
| C-H | O=C(O)C1CCC=C[C]1B(O)O + [H] (hydrogen atom) | 334.5 |
| O-H | [O]B(O)C1C=CCCC1C(=O)O + [H] (hydrogen atom) | 479.0 |

### O=C(O)CC1C=CCCC1

| bond | radicals formed | enthalpy of homolysis (kJ/mol) |
| --- | --- | --- |
| C-O | O=[C]CC1C=CCCC1 + [OH] (hydroxyl radical) | 457.4 |
| C-C | O=[C]O + [CH2]C1C=CCCC1 | 392.4 |
| C-C | [CH2]C(=O)O + [CH]1C=CCCC1 | 293.9 |
| O-H | [O]C(=O)CC1C=CCCC1 + [H] (hydrogen atom) | 457.8 |
| C-H | O=C(O)[CH]C1C=CCCC1 + [H] (hydrogen atom) | 395.8 |
| C-H | O=C(O)C[C]1C=CCCC1 + [H] (hydrogen atom) | 348.8 |
| C-H | O=C(O)CC1[C]=CCCC1 + [H] (hydrogen atom) | 457.7 |
| C-H | O=C(O)CC1C=[C]CCC1 + [H] (hydrogen atom) | 457.0 |
| C-H | O=C(O)CC1C=C[CH]CC1 + [H] (hydrogen atom) | 351.0 |
| C-H | O=C(O)CC1C=CC[CH]C1 + [H] (hydrogen atom) | 413.0 |
| C-H | O=C(O)CC1[CH]CCC=C1 + [H] (hydrogen atom) | 415.9 |

### O=C(O)CC1CC=CCC1

| bond | radicals formed | enthalpy of homolysis (kJ/mol) |
| --- | --- | --- |
| C-O | O=[C]CC1CC=CCC1 + [OH] (hydroxyl radical) | 458.0 |
| C-C | O=[C]O + [CH2]C1CC=CCC1 | 391.0 |
| C-C | [CH2]C(=O)O + [CH]1CC=CCC1 | 358.6 |
| O-H | [O]C(=O)CC1CC=CCC1 + [H] (hydrogen atom) | 457.8 |
| C-H | O=C(O)[CH]C1CC=CCC1 + [H] (hydrogen atom) | 394.4 |
| C-H | O=C(O)C[C]1CC=CCC1 + [H] (hydrogen atom) | 408.3 |
| C-H | O=C(O)CC1[CH]C=CCC1 + [H] (hydrogen atom) | 353.4 |
| C-H | O=C(O)CC1C[C]=CCC1 + [H] (hydrogen atom) | 458.4 |
| C-H | O=C(O)CC1CC=[C]CC1 + [H] (hydrogen atom) | 458.5 |
| C-H | O=C(O)CC1C[CH]C=CC1 + [H] (hydrogen atom) | 352.4 |
| C-H | O=C(O)CC1[CH]CC=CC1 + [H] (hydrogen atom) | 416.3 |

### O=C(O)CC1CCC=CC1C(=O)O

| bond | radicals formed | enthalpy of homolysis (kJ/mol) |
| --- | --- | --- |
| C-O | O=[C]CC1CCC=CC1C(=O)O + [OH] (hydroxyl radical) | 458.3 |
| C-C | O=[C]O + [CH2]C1CCC=CC1C(=O)O | 391.6 |
| C-C | [CH2]C(=O)O + O=C(O)C1[CH]CCC=C1 | 362.4 |
| C-C | O=C(O)CC1[CH]C=CCC1 + O=[C]O | 319.5 |
| C-O | O=[C]C1C=CCCC1CC(=O)O + [OH] (hydroxyl radical) | 455.6 |
| O-H | [O]C(=O)CC1CCC=CC1C(=O)O + [H] (hydrogen atom) | 458.7 |
| C-H | O=C(O)[CH]C1CCC=CC1C(=O)O + [H] (hydrogen atom) | 397.8 |
| C-H | O=C(O)C[C]1CCC=CC1C(=O)O + [H] (hydrogen atom) | 414.3 |
| C-H | O=C(O)CC1[CH]CC=CC1C(=O)O + [H] (hydrogen atom) | 416.9 |
| C-H | O=C(O)CC1C[CH]C=CC1C(=O)O + [H] (hydrogen atom) | 353.8 |
| C-H | O=C(O)CC1CC[C]=CC1C(=O)O + [H] (hydrogen atom) | 458.1 |
| C-H | O=C(O)CC1CCC=[C]C1C(=O)O + [H] (hydrogen atom) | 464.0 |
| C-H | O=C(O)CC1CCC=C[C]1C(=O)O + [H] (hydrogen atom) | 330.0 |
| O-H | [O]C(=O)C1C=CCCC1CC(=O)O + [H] (hydrogen atom) | 458.2 |

### O=CC1CC=CCC1

| bond | radicals formed | enthalpy of homolysis (kJ/mol) |
| --- | --- | --- |
| C-C | [CH]=O (formyl radical) + [CH]1CC=CCC1 | 346.0 |
| C-H | O=[C]C1CC=CCC1 + [H] (hydrogen atom) | 374.1 |
| C-H | O=C[C]1CC=CCC1 + [H] (hydrogen atom) | 362.8 |
| C-H | O=CC1[CH]C=CCC1 + [H] (hydrogen atom) | 353.4 |
| C-H | O=CC1C[C]=CCC1 + [H] (hydrogen atom) | 459.3 |
| C-H | O=CC1CC=[C]CC1 + [H] (hydrogen atom) | 458.7 |
| C-H | O=CC1C[CH]C=CC1 + [H] (hydrogen atom) | 352.5 |
| C-H | O=CC1[CH]CC=CC1 + [H] (hydrogen atom) | 415.5 |

### O=[N+]([O-])C1C=CCCC1

| bond | radicals formed | enthalpy of homolysis (kJ/mol) |
| --- | --- | --- |
| C-H | O=[N+]([O-])[C]1C=CCCC1 + [H] (hydrogen atom) | 336.0 |
| C-H | O=[N+]([O-])C1[C]=CCCC1 + [H] (hydrogen atom) | 465.9 |
| C-H | O=[N+]([O-])C1C=[C]CCC1 + [H] (hydrogen atom) | 456.4 |
| C-H | O=[N+]([O-])C1C=C[CH]CC1 + [H] (hydrogen atom) | 353.1 |
| C-H | O=[N+]([O-])C1C=CC[CH]C1 + [H] (hydrogen atom) | 413.5 |
| C-H | O=[N+]([O-])C1[CH]CCC=C1 + [H] (hydrogen atom) | 414.6 |
| C-N | O=[N+][O-] + [CH]1C=CCCC1 | 194.4 |

### O=[N+]([O-])C1CCC=CC1C1CC1

| bond | radicals formed | enthalpy of homolysis (kJ/mol) |
| --- | --- | --- |
| C-C | O=[N+]([O-])C1[CH]C=CCC1 + [CH]1CC1 | 357.1 |
| C-H | O=[N+]([O-])[C]1CCC=CC1C1CC1 + [H] (hydrogen atom) | 398.0 |
| C-H | O=[N+]([O-])C1[CH]CC=CC1C1CC1 + [H] (hydrogen atom) | 419.1 |
| C-H | O=[N+]([O-])C1C[CH]C=CC1C1CC1 + [H] (hydrogen atom) | 357.0 |
| C-H | O=[N+]([O-])C1CC[C]=CC1C1CC1 + [H] (hydrogen atom) | 460.6 |
| C-H | O=[N+]([O-])C1CCC=[C]C1C1CC1 + [H] (hydrogen atom) | 463.5 |
| C-H | O=[N+]([O-])C1CCC=C[C]1C1CC1 + [H] (hydrogen atom) | 347.4 |
| C-H | O=[N+]([O-])C1CCC=CC1[C]1CC1 + [H] (hydrogen atom) | 448.0 |
| C-H | O=[N+]([O-])C1CCC=CC1C1[CH]C1 + [H] (hydrogen atom) | 456.1 |
| C-N | O=[N+][O-] + [CH]1CCC=CC1C1CC1 | 267.6 |

### O=[N+]([O-])c1ccc(C2C=CCCC2)cc1

| bond | radicals formed | enthalpy of homolysis (kJ/mol) |
| --- | --- | --- |
| C-C | O=[N+]([O-])c1cc[c]cc1 + [CH]1C=CCCC1 | 369.4 |
| C-H | O=[N+]([O-])c1[c]cc(C2C=CCCC2)cc1 + [H] (hydrogen atom) | 482.0 |
| C-H | O=[N+]([O-])c1c[c]c(C2C=CCCC2)cc1 + [H] (hydrogen atom) | 474.6 |
| C-H | O=[N+]([O-])c1ccc([C]2C=CCCC2)cc1 + [H] (hydrogen atom) | 321.1 |
| C-H | O=[N+]([O-])c1ccc(C2[C]=CCCC2)cc1 + [H] (hydrogen atom) | 459.9 |
| C-H | O=[N+]([O-])c1ccc(C2C=[C]CCC2)cc1 + [H] (hydrogen atom) | 457.5 |
| C-H | O=[N+]([O-])c1ccc(C2C=C[CH]CC2)cc1 + [H] (hydrogen atom) | 352.0 |
| C-H | O=[N+]([O-])c1ccc(C2C=CC[CH]C2)cc1 + [H] (hydrogen atom) | 413.9 |
| C-H | O=[N+]([O-])c1ccc(C2[CH]CCC=C2)cc1 + [H] (hydrogen atom) | 416.0 |
| C-N | O=[N+][O-] + [c]1ccc(C2C=CCCC2)cc1 | 311.7 |